Bonds broken and formed (calculated, gas phase, 298.15 K, bond dissociation enthalpies in kJ/mol, ±1.9 kJ/mol)

NC1C=CC1 + N -> NNC1C=CC1 + [H][H]; broken N-H in NC1C=CC1 419, N-H in N 449; formed N-N in NNC1C=CC1 270, H-H in [H][H] 435; ΔH 868 - 705 = 163 kJ/mol

NCC1C=C(CCl)C1 + OO -> NCC1C=C(O)C1 + OCCl; broken C-C in NCC1C=C(CCl)C1 425, O-O in OO 210; formed C-O in NCC1C=C(O)C1 475, C-O in OCCl 396; ΔH 635 - 871 = -236 kJ/mol